Computed bonds broken and formed (isolated molecules, 298.15 K, bond dissociation enthalpies in kJ/mol, ±1.8 kJ/mol)

C=CC(=C)C=C + [H][H] -> C=CC=C + C=C
Broken: C-C in C=CC(=C)C=C 431, H-H in [H][H] 435
Formed: C-H in C=CC=C 424, C-H in C=C 462
ΔH = 866 - 886 = -20 kJ/mol